Bond dissociation enthalpy by substituent (calculated, isolated molecules, 298.15 K, ±0.6 kcal/mol):

substituent: molecule | product | bond dissociation enthalpy (kcal/mol)
carbamoyl: COc1nc2ccc(C(N)=O)cc2[nH]1 | COc1nc2c[c]c(C(N)=O)cc2[nH]1 + [H] | 111.0
dimethylamino: COc1nc2ccc(N(C)C)cc2[nH]1 | COc1nc2c[c]c(N(C)C)cc2[nH]1 + [H] | 111.3
tert-butyl: COc1nc2ccc(C(C)(C)C)cc2[nH]1 | COc1nc2c[c]c(C(C)(C)C)cc2[nH]1 + [H] | 111.6
acetyl: COc1nc2ccc(C(C)=O)cc2[nH]1 | COc1nc2c[c]c(C(C)=O)cc2[nH]1 + [H] | 112.1
isopropyl: COc1nc2ccc(C(C)C)cc2[nH]1 | COc1nc2c[c]c(C(C)C)cc2[nH]1 + [H] | 112.3
cyclopropyl: COc1nc2ccc(C3CC3)cc2[nH]1 | COc1nc2c[c]c(C3CC3)cc2[nH]1 + [H] | 112.4
vinyl: C=Cc1ccc2nc(OC)[nH]c2c1 | C=Cc1[c]cc2nc(OC)[nH]c2c1 + [H] | 112.5
methylthio: COc1nc2ccc(SC)cc2[nH]1 | COc1nc2c[c]c(SC)cc2[nH]1 + [H] | 112.5
methoxy: COc1ccc2nc(OC)[nH]c2c1 | COc1[c]cc2nc(OC)[nH]c2c1 + [H] | 112.8
phenyl: COc1nc2ccc(-c3ccccc3)cc2[nH]1 | COc1nc2c[c]c(-c3ccccc3)cc2[nH]1 + [H] | 112.8
ethyl: CCc1ccc2nc(OC)[nH]c2c1 | CCc1[c]cc2nc(OC)[nH]c2c1 + [H] | 112.9
aminomethyl: COc1nc2ccc(CN)cc2[nH]1 | COc1nc2c[c]c(CN)cc2[nH]1 + [H] | 112.9
methyl: COc1nc2ccc(C)cc2[nH]1 | COc1nc2c[c]c(C)cc2[nH]1 + [H] | 112.9
benzyl: COc1nc2ccc(Cc3ccccc3)cc2[nH]1 | COc1nc2c[c]c(Cc3ccccc3)cc2[nH]1 + [H] | 112.9
H: COc1nc2ccccc2[nH]1 | COc1nc2c[c]ccc2[nH]1 + [H] | 113.0
hydroxymethyl: COc1nc2ccc(CO)cc2[nH]1 | COc1nc2c[c]c(CO)cc2[nH]1 + [H] | 113.1
mercapto: COc1nc2ccc(S)cc2[nH]1 | COc1nc2c[c]c(S)cc2[nH]1 + [H] | 113.3
acetamido: COc1nc2ccc(NC(C)=O)cc2[nH]1 | COc1nc2c[c]c(NC(C)=O)cc2[nH]1 + [H] | 113.3
amino: COc1nc2ccc(N)cc2[nH]1 | COc1nc2c[c]c(N)cc2[nH]1 + [H] | 113.5
hydroxy: COc1nc2ccc(O)cc2[nH]1 | COc1nc2c[c]c(O)cc2[nH]1 + [H] | 113.6
formyl: COc1nc2ccc(C=O)cc2[nH]1 | COc1nc2c[c]c(C=O)cc2[nH]1 + [H] | 113.7
methoxycarbonyl: COC(=O)c1ccc2nc(OC)[nH]c2c1 | COC(=O)c1[c]cc2nc(OC)[nH]c2c1 + [H] | 113.9
carboxy: COc1nc2ccc(C(=O)O)cc2[nH]1 | COc1nc2c[c]c(C(=O)O)cc2[nH]1 + [H] | 114.1
ethynyl: C#Cc1ccc2nc(OC)[nH]c2c1 | C#Cc1[c]cc2nc(OC)[nH]c2c1 + [H] | 114.2
bromo: COc1nc2ccc(Br)cc2[nH]1 | COc1nc2c[c]c(Br)cc2[nH]1 + [H] | 114.3
trifluoromethyl: COc1nc2ccc(C(F)(F)F)cc2[nH]1 | COc1nc2c[c]c(C(F)(F)F)cc2[nH]1 + [H] | 114.4
methylsulfonyl: COc1nc2ccc(S(C)(=O)=O)cc2[nH]1 | COc1nc2c[c]c(S(C)(=O)=O)cc2[nH]1 + [H] | 114.6
chloro: COc1nc2ccc(Cl)cc2[nH]1 | COc1nc2c[c]c(Cl)cc2[nH]1 + [H] | 114.7
cyano: COc1nc2ccc(C#N)cc2[nH]1 | COc1nc2c[c]c(C#N)cc2[nH]1 + [H] | 114.8
acetoxy: COc1nc2ccc(OC(C)=O)cc2[nH]1 | COc1nc2c[c]c(OC(C)=O)cc2[nH]1 + [H] | 115.0
fluoro: COc1nc2ccc(F)cc2[nH]1 | COc1nc2c[c]c(F)cc2[nH]1 + [H] | 115.5
nitro: COc1nc2ccc([N+](=O)[O-])cc2[nH]1 | COc1nc2c[c]c([N+](=O)[O-])cc2[nH]1 + [H] | 115.7